## Electron affinities of radicals (calculated, isolated molecules, 298.15 K, ±2 kJ/mol)

| radical | anion | electron affinity (kJ/mol) |
| --- | --- | --- |
| N#C[CH]CC(=O)CC(O)C1CC1 | N#C[CH-]CC(=O)CC(O)C1CC1 | 166.4 |
| N#C[CH]CC(=O)CC(O)[SiH3] | N#C[CH-]CC(=O)CC(O)[SiH3] | 210.8 |
| N#CCCC(=O)CC([O])[SiH3] | N#CCCC(=O)CC([O-])[SiH3] | 260.7 |
| N#CCCC(=O)[CH]C(O)[SiH3] | N#CCCC(=O)[CH-]C(O)[SiH3] | 262.8 |
| N#CCCC(=O)[CH]C(O)C1CC1 | N#CCCC(=O)[CH-]C(O)C1CC1 | 266.6 |
| N#Cc1ccc(C(O)CC(=O)[CH]CN)cc1 | N#Cc1ccc(C(O)CC(=O)[CH-]CN)cc1 | 267.7 |
| N#Cc1ccc(C(O)[CH]C(=O)CCN)cc1 | N#Cc1ccc(C(O)[CH-]C(=O)CCN)cc1 | 271.1 |
| N#CC[CH]C(=O)CC(O)C1CC1 | N#CC[CH-]C(=O)CC(O)C1CC1 | 278.3 |
| N#CC[CH]C(=O)CC(O)[SiH3] | N#CC[CH-]C(=O)CC(O)[SiH3] | 284.8 |
| N#CCCC(=O)CC([O])C1CC1 | N#CCCC(=O)CC([O-])C1CC1 | 285.4 |
| N#Cc1ccc(C([O])CC(=O)CCN)cc1 | N#Cc1ccc(C([O-])CC(=O)CCN)cc1 | 323.6 |